Computed enthalpies of homolysis (isolated molecules, 298.15 K, ±1.9 kJ/mol)

N#CNc1nc[nH]n1

| bond | radicals formed | enthalpy of homolysis (kJ/mol) |
| --- | --- | --- |
| C-H | N#CNc1n[c][nH]n1 + hydrogen atom, [H] | 499.2 |
| C-N | [C]#N + [NH]c1nc[nH]n1 | 431.1 |
| C-N | N#C[NH] + [c]1nc[nH]n1 | 418.1 |
| N-H | N#CNC1=N[N]C=N1 + hydrogen atom, [H] | 417.7 |
| N-H | N#C[N]c1nc[nH]n1 + hydrogen atom, [H] | 372.6 |

N#COCc1cnon1

| bond | radicals formed | enthalpy of homolysis (kJ/mol) |
| --- | --- | --- |
| C-H | N#COCc1[c]non1 + hydrogen atom, [H] | 506.4 |
| C-C | [CH2]OC#N + [c]1cnon1 | 458.6 |
| C-O | [C]#N + [O]Cc1cnon1 | 449.3 |
| C-H | N#CO[CH]c1cnon1 + hydrogen atom, [H] | 386.1 |
| C-O | N#C[O] + [CH2]c1cnon1 | 221.1 |

N#COc1c[nH]nn1

| bond | radicals formed | enthalpy of homolysis (kJ/mol) |
| --- | --- | --- |
| C-H | N#COc1[c][nH]nn1 + hydrogen atom, [H] | 518.3 |
| N-H | N#COC1=C[N]N=N1 + hydrogen atom, [H] | 440.4 |
| C-O | [C]#N + [O]c1c[nH]nn1 | 341.2 |
| C-O | N#C[O] + [c]1c[nH]nn1 | 336.8 |

N#COc1ccncc1

| bond | radicals formed | enthalpy of homolysis (kJ/mol) |
| --- | --- | --- |
| C-H | N#COc1[c]cncc1 + hydrogen atom, [H] | 485.2 |
| C-H | N#COc1c[c]ncc1 + hydrogen atom, [H] | 452.4 |
| C-O | [C]#N + [O]c1ccncc1 | 383.0 |
| C-O | N#C[O] + [c]1ccncc1 | 326.8 |

N#COc1cn[nH]c1

| bond | radicals formed | enthalpy of homolysis (kJ/mol) |
| --- | --- | --- |
| C-H | N#COc1[c][nH]nc1 + hydrogen atom, [H] | 511.2 |
| C-H | N#COc1[c]n[nH]c1 + hydrogen atom, [H] | 500.2 |
| N-H | N#COC1=C[N]N=C1 + hydrogen atom, [H] | 446.4 |
| C-O | [C]#N + [O]c1cn[nH]c1 | 340.1 |
| C-O | N#C[O] + [c]1cn[nH]c1 | 335.8 |

N#COc1cn[nH]n1

| bond | radicals formed | enthalpy of homolysis (kJ/mol) |
| --- | --- | --- |
| C-H | N#COc1[c]n[nH]n1 + hydrogen atom, [H] | 511.4 |
| N-H | N#COC1=N[N]N=C1 + hydrogen atom, [H] | 454.0 |
| C-O | [C]#N + [O]c1cn[nH]n1 | 346.2 |
| C-O | N#C[O] + [c]1cn[nH]n1 | 335.3 |

N#COc1ncncn1

| bond | radicals formed | enthalpy of homolysis (kJ/mol) |
| --- | --- | --- |
| C-H | N#COc1n[c]ncn1 + hydrogen atom, [H] | 460.4 |
| C-O | [C]#N + [O]c1ncncn1 | 432.9 |
| C-O | N#C[O] + [c]1ncncn1 | 330.1 |

N#COc1nnco1

| bond | radicals formed | enthalpy of homolysis (kJ/mol) |
| --- | --- | --- |
| C-H | N#COc1nn[c]o1 + hydrogen atom, [H] | 511.8 |
| C-O | N#C[O] + [c]1nnco1 | 330.5 |
| C-O | [C]#N + [O]c1nnco1 | 301.7 |